Calculated geometry and vibrations (isolated molecules, Å, at the energy minimum):

CS[C@H]1C[C@@H](OCc2cncc3nncnc23)CC[C@H]2NCC[C@H]21, C17H23N5OS:

Harmonic vibrations (cm^-1): 15, 17, 34, 59, 64, 83, 95, 110, 126, 164, 167, 175, 184, 202, 230, 242, 261, 282, 284, 315, 319, 354, 402, 430, 444, 452, 468, 484, 529, 547, 564, 587, 625, 645, 664, 690, 695, 736, 742, 768, 808, 822, 835, 843, 847, 854, 888, 922, 934, 936, 950, 960, 973, 974, 976, 982, 986, 1004, 1013, 1021, 1043, 1051, 1061, 1082, 1109, 1118, 1127, 1130, 1141, 1152, 1162, 1168, 1189, 1222, 1230, 1242, 1250, 1260, 1273, 1284, 1295, 1309, 1313, 1322, 1325, 1335, 1343, 1355, 1357, 1364, 1378, 1384, 1398, 1402, 1408, 1414, 1423, 1436, 1446, 1472, 1474, 1483, 1488, 1491, 1501, 1511, 1515, 1525, 1525, 1549, 1622, 1643, 2974, 3006, 3012, 3026, 3028, 3038, 3041, 3048, 3056, 3059, 3065, 3070, 3089, 3096, 3101, 3108, 3121, 3121, 3142, 3178, 3181, 3206, 3509
Zero-point energy: 247.5 kcal/mol
Entropy at 298.15 K (vibrations below 60 cm^-1 counted as 60): 637.2 J/(mol K)
Rotational constants (GHz): 0.386, 0.121, 0.101

47
C17H23N5OS
C -1.483 1.822 -2.910
H -0.751 -2.272 -1.008
C 1.291 -2.124 1.830
N -1.090 4.592 -3.177
H -0.121 -1.086 3.075
H -2.034 2.860 0.302
H -2.119 -0.591 -0.188
H -1.747 -1.385 1.323
H 0.171 0.099 5.261
N 1.268 -3.595 -0.040
S 2.037 -0.551 3.881
N -1.306 0.390 -5.203
C 1.085 0.575 4.912
H 2.913 -0.979 0.890
C -1.302 -0.825 0.495
C -1.344 4.002 -1.970
C 2.559 -2.894 -0.109
H -1.381 4.681 -1.128
C 0.637 0.366 1.667
C -1.019 3.816 -4.227
H 3.367 -3.618 -0.195
H -0.811 4.264 -5.191
O -0.570 1.436 -0.022
H 1.373 0.351 0.863
H 2.578 -2.279 -1.009
C -0.271 -1.697 -0.217
N -1.697 0.486 -2.833
H 1.397 -4.446 0.493
H 0.827 1.280 2.229
N -1.122 1.673 -5.290
C 0.819 -0.861 2.561
H 0.477 -1.068 -0.707
C -1.592 -0.143 -3.978
H 0.844 1.496 4.383
C -1.544 2.662 -1.769
C 2.673 -2.008 1.152
H -0.416 -3.305 1.164
H 3.458 -2.355 1.822
H -1.445 0.903 1.766
C -0.742 0.487 1.032
H 1.363 -2.905 2.592
C -1.770 2.074 -0.413
H -2.595 1.359 -0.461
H -1.748 -1.213 -3.986
H 1.706 0.821 5.770
C -1.207 2.410 -4.153
C 0.383 -2.706 0.720

CS[C@H]1C[C@H](S(C)(=O)=O)[C@@](COc2nnno2)(C(F)(F)F)N1, C9H13F3N4O4S2:

Harmonic vibrations (cm^-1): 27, 36, 40, 56, 68, 71, 78, 88, 123, 147, 161, 168, 179, 186, 189, 230, 244, 260, 270, 279, 322, 333, 340, 359, 366, 446, 474, 499, 504, 522, 547, 558, 595, 608, 673, 681, 703, 725, 732, 743, 764, 769, 775, 850, 862, 921, 957, 970, 973, 982, 983, 993, 1004, 1020, 1035, 1054, 1093, 1106, 1145, 1157, 1172, 1189, 1205, 1220, 1239, 1258, 1292, 1300, 1317, 1337, 1354, 1356, 1361, 1377, 1389, 1416, 1433, 1452, 1456, 1460, 1463, 1478, 1484, 1494, 1497, 1632, 3033, 3051, 3065, 3089, 3102, 3117, 3142, 3149, 3155, 3167, 3187, 3192, 3576
Zero-point energy: 156.8 kcal/mol
Entropy at 298.15 K (vibrations below 60 cm^-1 counted as 60): 645.8 J/(mol K)
Rotational constants (GHz): 0.326, 0.189, 0.152

35
C9H13F3N4O4S2
F 1.153 -1.801 -1.300
N -1.012 -0.860 0.205
C 1.105 0.170 0.617
H 3.570 1.395 1.670
H -0.985 1.947 0.021
H -1.177 -0.176 2.223
H 2.599 0.937 3.115
C -0.708 1.366 -0.852
N -1.200 1.994 -3.534
C -0.741 -0.985 1.629
C 0.776 -0.890 1.676
C 0.527 -0.671 -1.651
C -2.053 1.366 -2.778
H 0.336 -3.936 1.603
N -2.961 1.500 -4.727
S 1.270 1.800 1.344
C -0.694 -3.742 1.314
O 0.158 2.021 2.227
O -3.164 1.010 -3.384
O -1.960 1.051 -1.511
H -0.077 1.954 -1.510
C 2.737 1.658 2.317
H -1.277 -4.648 1.461
N -1.839 2.040 -4.745
H 2.066 0.004 0.132
H 1.130 -0.639 2.672
S -1.456 -2.476 2.345
C -0.059 0.042 -0.421
H 2.887 2.653 2.732
H 1.220 -1.836 1.373
H -1.972 -0.639 -0.014
F 1.422 0.100 -2.274
F -0.416 -0.997 -2.534
H -0.747 -3.444 0.270
O 1.540 2.731 0.288

CS[C@H]1C[C@@H](S(C)(=O)=O)[C@@](COc2nnno2)(C(F)(F)F)N1, C9H13F3N4O4S2:

Harmonic vibrations (cm^-1): 28, 36, 57, 66, 67, 80, 92, 101, 117, 141, 154, 167, 184, 198, 218, 231, 242, 272, 285, 296, 311, 330, 333, 353, 358, 437, 470, 494, 505, 534, 540, 552, 589, 622, 644, 672, 684, 701, 729, 736, 740, 773, 778, 837, 920, 946, 949, 972, 975, 979, 988, 995, 1008, 1030, 1045, 1076, 1083, 1123, 1143, 1165, 1166, 1198, 1202, 1218, 1244, 1262, 1298, 1320, 1330, 1352, 1355, 1358, 1362, 1367, 1376, 1414, 1433, 1455, 1460, 1468, 1475, 1477, 1492, 1498, 1501, 1627, 2990, 3038, 3052, 3072, 3090, 3098, 3143, 3157, 3160, 3167, 3172, 3211, 3562
Zero-point energy: 156.9 kcal/mol
Entropy at 298.15 K (vibrations below 60 cm^-1 counted as 60): 640.5 J/(mol K)
Rotational constants (GHz): 0.303, 0.202, 0.170

35
C9H13F3N4O4S2
H -1.966 3.023 -0.366
H 2.053 3.046 -1.017
H 2.333 1.468 -1.803
C -0.794 -1.946 -0.233
O -0.457 -2.423 1.088
H 0.190 1.951 1.863
C -0.306 -0.506 -0.421
C -2.740 2.270 -0.486
C 2.732 2.202 -1.109
F 0.033 -0.834 -2.730
O -2.644 1.662 2.014
H 3.692 2.561 -1.472
H -0.354 -2.608 -0.975
H -0.880 -0.192 1.593
H 0.248 2.213 0.107
C 0.647 -3.112 1.199
O 0.881 -3.666 2.367
O -3.379 -0.094 0.417
F -0.407 1.179 -2.100
H -2.737 1.839 -1.479
C 1.492 0.578 0.771
N 1.568 -3.335 0.302
C 0.256 1.463 0.896
N 2.142 -4.340 2.153
C -0.843 0.429 0.691
S 3.059 1.425 0.482
C -0.671 -0.110 -1.861
N 2.473 -4.117 0.973
H -1.878 -1.980 -0.274
H 1.672 -1.188 -0.351
F -1.964 -0.310 -2.140
S -2.532 1.018 0.739
N 1.133 -0.335 -0.305
H 1.662 0.065 1.726
H -3.712 2.700 -0.256

CS[C@H]1C[C@H](S(C)(=O)=O)CC[C@H]1/N=N/c1cccnn1, C12H18N4O2S2:

Harmonic vibrations (cm^-1): 18, 27, 34, 41, 48, 82, 93, 126, 142, 156, 181, 189, 204, 221, 251, 264, 269, 297, 316, 360, 375, 378, 406, 425, 465, 500, 513, 530, 572, 580, 603, 634, 693, 710, 742, 762, 775, 792, 829, 840, 875, 893, 924, 959, 966, 969, 976, 987, 995, 1003, 1016, 1028, 1047, 1064, 1072, 1095, 1110, 1126, 1141, 1175, 1178, 1191, 1207, 1212, 1246, 1263, 1272, 1285, 1319, 1331, 1339, 1352, 1355, 1362, 1368, 1382, 1396, 1408, 1428, 1459, 1461, 1466, 1475, 1489, 1496, 1501, 1514, 1580, 1606, 1617, 3031, 3039, 3043, 3046, 3050, 3052, 3059, 3063, 3094, 3105, 3122, 3132, 3145, 3167, 3179, 3194, 3208, 3221
Zero-point energy: 190.7 kcal/mol
Entropy at 298.15 K (vibrations below 60 cm^-1 counted as 60): 611.6 J/(mol K)
Rotational constants (GHz): 0.774, 0.118, 0.109

38
C12H18N4O2S2
H 2.794 -4.503 3.120
C -1.738 3.698 -3.966
S 1.235 -2.837 2.802
O 1.635 -2.024 3.916
C 1.671 0.125 -0.032
H 2.959 -1.338 0.871
C 0.902 -1.770 1.411
H -3.280 -1.502 0.244
H 0.462 1.524 1.098
H 2.387 -4.339 1.391
C 0.360 0.851 0.240
C -1.619 5.073 -3.760
H 0.735 -2.441 0.564
C -0.385 -1.011 1.723
H -1.660 0.474 0.837
H 3.496 -3.162 2.180
H 1.573 -0.446 -0.957
S -1.238 -1.044 -0.953
C -1.324 2.871 -2.949
H -0.219 -0.379 2.600
N -0.762 4.819 -1.646
H -2.137 -2.864 0.383
N -0.401 2.774 -0.651
H 2.460 0.862 -0.186
N -1.146 5.615 -2.642
N -0.003 1.633 -0.942
C -0.788 -0.118 0.553
H -1.371 1.793 -2.995
H -3.007 -2.581 -1.131
H -2.144 3.311 -4.889
H -1.184 -1.705 1.976
C 2.044 -0.801 1.124
H 2.243 -0.222 2.027
O 0.117 -3.729 2.934
C 2.628 -3.802 2.304
C -2.535 -2.098 -0.279
C -0.833 3.505 -1.806
H -1.923 5.784 -4.515